# Bond dissociation enthalpies (computed, isolated molecules, 298.15 K, machine-learned potential, ±0.03 eV)

## COCC(O)C(O)c1ccc(C(F)(F)F)cc1

bond  radicals formed                          bond dissociation enthalpy (eV)
C-O   [CH3] + [O]CC(O)C(O)c1ccc(C(F)(F)F)cc1   3.649
C-O   C[O] + [CH2]C(O)C(O)c1ccc(C(F)(F)F)cc1   3.805
C-C   [CH2]OC + O[CH]C(O)c1ccc(C(F)(F)F)cc1    3.753
C-O   COC[CH]C(O)c1ccc(C(F)(F)F)cc1 + [OH]     4.271
C-C   COC[CH]O + O[CH]c1ccc(C(F)(F)F)cc1       3.184
C-O   COCC(O)[CH]c1ccc(C(F)(F)F)cc1 + [OH]     3.741
C-C   COCC(O)[CH]O + FC(F)(F)c1cc[c]cc1        4.351
C-C   COCC(O)C(O)c1cc[c]cc1 + F[C](F)F         4.811
C-F   COCC(O)C(O)c1ccc([C](F)F)cc1 + [F]       5.180
C-H   [CH2]OCC(O)C(O)c1ccc(C(F)(F)F)cc1 + [H]  4.214
C-H   CO[CH]C(O)C(O)c1ccc(C(F)(F)F)cc1 + [H]   4.175
C-H   COC[C](O)C(O)c1ccc(C(F)(F)F)cc1 + [H]    4.146
O-H   COCC([O])C(O)c1ccc(C(F)(F)F)cc1 + [H]    4.696
C-H   COCC(O)[C](O)c1ccc(C(F)(F)F)cc1 + [H]    3.567
O-H   COCC(O)C([O])c1ccc(C(F)(F)F)cc1 + [H]    4.670
C-H   COCC(O)C(O)c1[c]cc(C(F)(F)F)cc1 + [H]    4.898
C-H   COCC(O)C(O)c1c[c]c(C(F)(F)F)cc1 + [H]    4.953

## CC(=O)Nc1nc2ccc(C=O)cc2[nH]1

bond  radicals formed                         bond dissociation enthalpy (eV)
C-C   [CH3] + O=[C]Nc1nc2ccc(C=O)cc2[nH]1     3.989
C-N   C[C]=O + [NH]c1nc2ccc(C=O)cc2[nH]1      3.669
C-N   CC([NH])=O + O=Cc1ccc2n[c][nH]c2c1      5.290
C-C   CC(=O)Nc1nc2cc[c]cc2[nH]1 + [CH]=O      4.385
C-H   [CH2]C(=O)Nc1nc2ccc(C=O)cc2[nH]1 + [H]  4.242
N-H   CC(=O)[N]c1nc2ccc(C=O)cc2[nH]1 + [H]    4.245
C-H   CC(=O)Nc1nc2[c]cc(C=O)cc2[nH]1 + [H]    4.981
C-H   CC(=O)Nc1nc2c[c]c(C=O)cc2[nH]1 + [H]    4.930
C-H   CC(=O)Nc1nc2ccc([C]=O)cc2[nH]1 + [H]    3.944
C-H   CC(=O)Nc1nc2ccc(C=O)[c]c2[nH]1 + [H]    4.976
N-H   CC(=O)NC1=Nc2ccc(C=O)cc2[N]1 + [H]      4.224

## CC(C)c1ccc2c(C(=O)O)c[nH]c2c1

bond  radicals formed                          bond dissociation enthalpy (eV)
C-C   [CH3] + C[CH]c1ccc2c(C(=O)O)c[nH]c2c1    3.311
C-C   C[CH]C + O=C(O)c1c[nH]c2c[c]ccc12        4.379
C-C   CC(C)c1ccc2[c]c[nH]c2c1 + O=[C]O         5.068
C-O   CC(C)c1ccc2c([C]=O)c[nH]c2c1 + [OH]      4.717
C-H   [CH2]C(C)c1ccc2c(C(=O)O)c[nH]c2c1 + [H]  4.403
C-H   C[C](C)c1ccc2c(C(=O)O)c[nH]c2c1 + [H]    3.758
C-H   CC(C)c1[c]cc2c(C(=O)O)c[nH]c2c1 + [H]    4.870
C-H   CC(C)c1c[c]c2c(C(=O)O)c[nH]c2c1 + [H]    4.964
O-H   CC(C)c1ccc2c(C([O])=O)c[nH]c2c1 + [H]    4.751
C-H   CC(C)c1ccc2c(C(=O)O)[c][nH]c2c1 + [H]    5.217
N-H   CC(C)c1ccc2c(c1)[N]C=C2C(=O)O + [H]      4.063
C-H   CC(C)c1[c]c2[nH]cc(C(=O)O)c2cc1 + [H]    4.916

## NCc1cccc(CCF)c1

bond  radicals formed             bond dissociation enthalpy (eV)
C-N   [NH2] + [CH2]c1cccc(CCF)c1  3.170
C-C   [CH2]N + FCCc1c[c]ccc1      4.127
C-C   NCc1c[c]ccc1 + [CH2]CF      4.491
C-C   [CH2]c1cccc(CN)c1 + [CH2]F  3.465
C-F   [CH2]Cc1cccc(CN)c1 + [F]    4.921
N-H   [NH]Cc1cccc(CCF)c1 + [H]    4.331
C-H   N[CH]c1cccc(CCF)c1 + [H]    3.472
C-H   NCc1[c]ccc(CCF)c1 + [H]     4.893
C-H   NCc1c[c]cc(CCF)c1 + [H]     4.874
C-H   NCc1cc[c]c(CCF)c1 + [H]     4.888
C-H   NCc1cccc([CH]CF)c1 + [H]    3.893
C-H   NCc1cccc(C[CH]F)c1 + [H]    4.331
C-H   NCc1[c]c(CCF)ccc1 + [H]     4.878